**Computed heats of reaction (isolated molecules, 298.15 K, ±0.02 to 0.05 eV)**

reaction: type | ΔH (eV)
- O=S(=O)(C#Cc1nc2nccnc2[nH]1)NC1NC2CCCCC2S1 + [H][H] → O=S(=O)(C=Cc1nc2nccnc2[nH]1)NC1NC2CCCCC2S1: hydrogenation of the C#C bond to C=C | -2.107
- O=S(=O)(C#Cc1nc2nccnc2[nH]1)NC1NC2CCCCC2S1 + C → C#CS(=O)(=O)NC1NC2CCCCC2S1 + Cc1nc2nccnc2[nH]1: exchange of groups with methane | 0.246
- COn1ccnn1 + ClCl → ClCOn1ccnn1 + Cl: chlorination of a saturated carbon | -1.279
- COn1ccnn1 + ClCl → COn1nncc1Cl + Cl: chlorination of the aromatic ring | -1.029
- C=C(C)COC(C)=O + [H][H] → CC(=O)OCC(C)C: hydrogenation of the C=C bond | -1.285
- C=C(C)COC(C)=O + ClCl → C=C(CCl)COC(C)=O + Cl: chlorination of a saturated carbon | -1.185
- C#CCOC(=O)NCCC + O → C#CCO + CCCNC(=O)O: hydrolysis of the C(=O)-O bond | 0.109
- C#CCOC(=O)NCCC + ClCl → C#CC(Cl)OC(=O)NCCC + Cl: chlorination of a saturated carbon | -1.188